Computed conformers (gas phase, atoms numbered as in the SMILES, hydrogens last, from a machine-learned potential, ±0.4 kJ/mol):

CNC[P@@](C)[C@@]1(OC)CCOC1

conformer  shape                                                                                                     relative energy (kJ/mol)
1          C1-N2-C3-P4 -177°; N2-C3-P4-C5 -37°; C3-P4-C6-O7 -52°; P4-C6-O7-C8 -173°; hydrogen bond N2-H···O7 2.11 Å  0.00
2          C1-N2-C3-P4 -180°; N2-C3-P4-C5 78°; C3-P4-C6-O7 -46°; P4-C6-O7-C8 -173°                                   1.51
3          C1-N2-C3-P4 -178°; N2-C3-P4-C5 171°; C3-P4-C6-O7 -51°; P4-C6-O7-C8 -107°                                  5.99
4          C1-N2-C3-P4 178°; N2-C3-P4-C5 -175°; C3-P4-C6-O7 73°; P4-C6-O7-C8 72°; hydrogen bond N2-H···O7 2.22 Å     6.01
5          C1-N2-C3-P4 179°; N2-C3-P4-C5 81°; C3-P4-C6-O7 -163°; P4-C6-O7-C8 -75°                                    8.50

C#CCC(=O)Nc1ccco1

conformer  shape                                                 relative energy (kJ/mol)
1          C2-C3-C4-O5 -179°; C3-C4-N6-C7 -180°; C4-N6-C7-C8 0°  0.00
2          C2-C3-C4-O5 180°; C3-C4-N6-C7 177°; C4-N6-C7-C8 90°   12.05
3          C2-C3-C4-O5 98°; C3-C4-N6-C7 -8°; C4-N6-C7-C8 82°     17.13
4          C2-C3-C4-O5 0°; C3-C4-N6-C7 0°; C4-N6-C7-C8 0°        27.29